Deprotonation enthalpies (computed, gas phase, 298.15 K, ±0.6 kcal/mol)

Nc1ccc2ccc(Br)nc2c1

ion formed: atom; deprotonation enthalpy (kcal/mol)
- [NH-]c1ccc2ccc(Br)nc2c1: N; 350.2

Nc1ccc2ccc(C(=O)O)cc2n1

- Nc1ccc2ccc(C(=O)[O-])cc2n1: O; 339.7
- [NH-]c1ccc2ccc(C(=O)O)cc2n1: N; 349.6

Nc1ccc2ccc(C(F)(F)F)cc2n1

- [NH-]c1ccc2ccc(C(F)(F)F)cc2n1: N; 348.2